Calculated electron affinities of radicals (gas phase, 298.15 K, ±2 kJ/mol)

{"radical": "[NH]c1ccnn1B(O)O", "anion": "[NH-]c1ccnn1B(O)O", "electron_affinity_kj_per_mol": 182}
{"radical": "[NH]c1ccnnc1", "anion": "[NH-]c1ccnnc1", "electron_affinity_kj_per_mol": 249}
{"radical": "[NH]c1ccnnc1Cc1nccs1", "anion": "[NH-]c1ccnnc1Cc1nccs1", "electron_affinity_kj_per_mol": 271}
{"radical": "[NH]c1ccnc2cc(B(O)O)ncc12", "anion": "[NH-]c1ccnc2cc(B(O)O)ncc12", "electron_affinity_kj_per_mol": 279}
{"radical": "[NH]c1ccnnc1Br", "anion": "[NH-]c1ccnnc1Br", "electron_affinity_kj_per_mol": 285}
{"radical": "[NH]c1ccnnn1", "anion": "[NH-]c1ccnnn1", "electron_affinity_kj_per_mol": 289}
{"radical": "Nc1ccnc2cc(B([O])O)ncc12", "anion": "Nc1ccnc2cc(B([O-])O)ncc12", "electron_affinity_kj_per_mol": 312}
{"radical": "Nc1ccnn1B([O])O", "anion": "Nc1ccnn1B([O-])O", "electron_affinity_kj_per_mol": 389}